**Calculated enthalpies of isomers (gas phase, 298.15 K)**

**C5H9NO (±0.3 kcal/mol)**

| isomer | ΔH relative to the lowest isomer listed (kcal/mol) |
| --- | --- |
| C=CC[C@H](N)C=O | 0.0 |
| CC(=O)CN1CC1 | 11.1 |
| COC/C=C/C=N | 13.4 |
| NCCC#CCO | 24.0 |
| C=C(C)/C=[N+](/C)[O-] | 33.9 |
| C[C@H](N=O)C1CC1 | 47.4 |

**C8H14BN3O2S3 (±0.3 kcal/mol)**

| isomer | ΔH relative to the lowest isomer listed (kcal/mol) |
| --- | --- |
| OB(O)[C@H]1CC[C@H](Sc2ncns2)SCNC1 | 0.0 |
| OB(O)[C@H]1CC[C@@H](Sc2ncns2)SCNC1 | 3.0 |

**C12H11NO5 (±0.3 kcal/mol)**

| isomer | ΔH relative to the lowest isomer listed (kcal/mol) |
| --- | --- |
| C=C[C@H](O/C=C/C(=O)O)c1ccc([N+](=O)[O-])cc1 | 0.0 |
| C=C[C@H](O/C=C\C(=O)O)c1ccc([N+](=O)[O-])cc1 | 2.5 |

**C8H9FS2 (±0.5 kcal/mol)**

| isomer | ΔH relative to the lowest isomer listed (kcal/mol) |
| --- | --- |
| CSSCc1ccc(F)cc1 | 0.0 |
| Fc1ccc(CSCS)cc1 | 5.8 |

**C12H20F2O (±0.2 kcal/mol)**

| isomer | ΔH relative to the lowest isomer listed (kcal/mol) |
| --- | --- |
| CCO[C@H]1CC[C@H]2CC[C@@H](C(F)F)C[C@H]21 | 0.0 |
| CCO[C@H]1CC[C@H]2CC[C@H](C(F)F)C[C@H]21 | 0.6 |
| CCO[C@H]1CC[C@@H]2CC[C@H](C(F)F)C[C@H]21 | 1.1 |
| CCO[C@H]1CC[C@H]2CC[C@@H](C(F)F)C[C@@H]21 | 5.1 |

**C10H8BrClO2 (±0.2 kcal/mol)**

| isomer | ΔH relative to the lowest isomer listed (kcal/mol) |
| --- | --- |
| O=C(/C=C(\O)c1ccc(Cl)cc1)CBr | 0.0 |
| O=C(/C=C(/O)c1ccc(Cl)cc1)CBr | 12.8 |

**C11H11ClF3NO (±0.3 kcal/mol)**

| isomer | ΔH relative to the lowest isomer listed (kcal/mol) |
| --- | --- |
| CO/C(Cc1ccc(C(F)(F)F)cc1)=N/CCl | 0.0 |
| CO/C(Cc1ccc(C(F)(F)F)cc1)=N\CCl | 4.2 |

**C11H6F3NO2 (±0.7 kcal/mol)**

| isomer | ΔH relative to the lowest isomer listed (kcal/mol) |
| --- | --- |
| O=C(O)c1ccc2ccc(C(F)(F)F)cc2n1 | 0.0 |
| O=C(O)c1ccc2ccc(C(F)(F)F)nc2c1 | 2.2 |
| O=Cc1cccc2c(OC(F)(F)F)nccc12 | 21.2 |
| O=Cc1nccc2c(OC(F)(F)F)cccc12 | 27.0 |
| N#Cc1ccc(C(=O)CC(=O)C(F)(F)F)cc1 | 38.2 |
| N#Cc1ccc(CC(=C=O)OC(F)(F)F)cc1 | 58.6 |